## Isomers (calculated, gas phase, 298.15 K)

### C6H8FN3O2 (±0.2 kcal/mol)

| isomer | enthalpy above the lowest of these (kcal/mol) |
| --- | --- |
| N#CO[C@H](F)[C@@H]1C[N@@]1CC(N)=O | 0.0 |
| N#CO[C@H](F)[C@H]1C[N@]1CC(N)=O | 0.0 |
| N#CO[C@H](F)[C@H]1C[N@@]1CC(N)=O | 4.6 |
| N#CO[C@H](F)[C@@H]1C[N@]1CC(N)=O | 4.5 |

### C8H17NO3 (±0.5 kcal/mol)

| isomer | enthalpy above the lowest of these (kcal/mol) |
| --- | --- |
| OCC[C@H]1C[C@@H](CCO)OCN1 | 0.0 |
| COC1(OC)CCC[C@H](NO)C1 | 33.9 |